Isomers of C9H11BO2 (computed, gas phase, 298.15 K, ±0.2 kcal/mol)

isomer,ΔH relative to the lowest isomer listed (kcal/mol)
C#CC/C=C/C=C/C=C\B(O)O,1.3
C#CC/C=C/C=C\C=C\B(O)O,1.5
C#CC/C=C/C=C\C=C/B(O)O,3.4
C#CC/C=C/C=C/C=C/B(O)O,0.0